## Computed conformers (isolated molecules, atoms numbered as in the SMILES, hydrogens last, machine-learned potential, ±0.1 kcal/mol)

### C[Si](C)(C)[P@@H]C[N+](=O)[O-]

conformer: shape, ΔE (kcal/mol)
1: C1-Si2-P5-C6 175°; Si2-P5-C6-N7 44°; P5-C6-N7-O8 -101°, 0.00
2: C1-Si2-P5-C6 -26°; Si2-P5-C6-N7 -83°; P5-C6-N7-O8 -111°, 1.93
3: C1-Si2-P5-C6 -46°; Si2-P5-C6-N7 -175°; P5-C6-N7-O8 99°, 2.63

### Cc1ccc(C[P@@H]C2CC2)cc1

1: C4-C5-C6-P7 -83°; C5-C6-P7-C8 -49°; C6-P7-C8-C9 -91°, 0.00
2: C4-C5-C6-P7 -103°; C5-C6-P7-C8 70°; C6-P7-C8-C9 -94°, 0.54
3: C4-C5-C6-P7 93°; C5-C6-P7-C8 -168°; C6-P7-C8-C9 -163°, 1.08
4: C4-C5-C6-P7 79°; C5-C6-P7-C8 71°; C6-P7-C8-C9 64°, 1.37
5: C4-C5-C6-P7 92°; C5-C6-P7-C8 -165°; C6-P7-C8-C9 135°, 1.94

### Cc1ccc(C[P@@H]CF)cc1

1: C4-C5-C6-P7 79°; C5-C6-P7-C8 70°; C6-P7-C8-F9 47°, 0.00
2: C4-C5-C6-P7 -85°; C5-C6-P7-C8 -166°; C6-P7-C8-F9 49°, 1.09
3: C4-C5-C6-P7 -86°; C5-C6-P7-C8 -162°; C6-P7-C8-F9 49°, 1.09
4: C4-C5-C6-P7 94°; C5-C6-P7-C8 -48°; C6-P7-C8-F9 -74°, 1.38
5: C4-C5-C6-P7 96°; C5-C6-P7-C8 -168°; C6-P7-C8-F9 -80°, 2.83

### Cc1ccc(C[P@@H]S(C)(=O)=O)cc1

1: C4-C5-C6-P7 70°; C5-C6-P7-S8 77°; C6-P7-S8-C9 -93°, 0.00
2: C4-C5-C6-P7 -110°; C5-C6-P7-S8 77°; C6-P7-S8-C9 -93°, 0.03
3: C4-C5-C6-P7 107°; C5-C6-P7-S8 -55°; C6-P7-S8-C9 75°, 1.11
4: C4-C5-C6-P7 92°; C5-C6-P7-S8 -156°; C6-P7-S8-C9 -93°, 2.01
5: C4-C5-C6-P7 93°; C5-C6-P7-S8 -165°; C6-P7-S8-C9 -179°, 2.02

### Cc1ccc(C[P@@H]c2ccc(Cl)cc2)cc1

1: C4-C5-C6-P7 95°; C5-C6-P7-C8 -47°; C6-P7-C8-C9 84°, 0.00
2: C4-C5-C6-P7 95°; C5-C6-P7-C8 -46°; C6-P7-C8-C9 -93°, 0.04
3: C4-C5-C6-P7 76°; C5-C6-P7-C8 67°; C6-P7-C8-C9 81°, 0.70
4: C4-C5-C6-P7 77°; C5-C6-P7-C8 67°; C6-P7-C8-C9 -96°, 0.73
5: C4-C5-C6-P7 -81°; C5-C6-P7-C8 -169°; C6-P7-C8-C9 77°, 1.92

### Cc1ccc(C[P@@H]c2ccc(N)cc2)cc1

1: C4-C5-C6-P7 94°; C5-C6-P7-C8 -48°; C6-P7-C8-C9 -99°; C10-C11-N12-H27 -157°, 0.00
2: C4-C5-C6-P7 94°; C5-C6-P7-C8 -47°; C6-P7-C8-C9 -97°; C10-C11-N12-H27 157°, 0.11
3: C4-C5-C6-P7 95°; C5-C6-P7-C8 -48°; C6-P7-C8-C9 80°; C10-C11-N12-H27 -157°, 0.13
4: C4-C5-C6-P7 -92°; C5-C6-P7-C8 70°; C6-P7-C8-C9 73°; C10-C11-N12-H27 157°, 0.69